# Calculated reaction thermochemistry (isolated molecules, 298.15 K, ±0.7 kcal/mol)

reaction: reaction enthalpy (kcal/mol)
- S=C(NS)Nc1ccccc1 + ClCl (chlorine) -> S=C(NS)Nc1cccc(Cl)c1 + Cl (hydrogen chloride): -29.1
- S=C(NS)Nc1ccccc1 + ClCl (chlorine) -> S=C(NS)Nc1ccc(Cl)cc1 + Cl (hydrogen chloride): -29.1
- [SiH3]c1ccc(-c2ccncc2)o1 + O[N+](=O)[O-] (nitric acid) -> O=[N+]([O-])c1cnccc1-c1ccc([SiH3])o1 + O (water): -22.9
- [SiH3]c1ccc(-c2ccncc2)o1 + O[N+](=O)[O-] (nitric acid) -> O=[N+]([O-])c1cc([SiH3])oc1-c1ccncc1 + O (water): -23.6
- NCC(CCl)CC1CCC1 + ClCl (chlorine) -> NCC(CC1CCC1)C(Cl)Cl + Cl (hydrogen chloride): -27.4
- NCC(CCl)CC1CCC1 + O (water) -> NCC(CO)CC1CCC1 + Cl (hydrogen chloride): 4.2
- C=CCCC(N)(O)C=O + CO (methanol) -> C=CCCC(N)(O)C(O)OC: -14.6
- C=CCCC(N)(O)C=O + Cl (hydrogen chloride) -> NC(O)(C=O)CCCCCl: -15.0